Calculated positions (bohr) and forces (hartree/bohr, ±0.00018), distorted molecules. Atoms in the order of the SMILES, hydrogens last

# CCc1ccc(-c2ccc([N+](=O)[O-])cc2)[nH]1

Energy above the relaxed shape: 0.2030 hartree

Positions:
C1 8.398 -2.826 -3.061
C2 6.797 -1.122 -1.100
C3 4.272 -1.584 -1.538
C4 2.619 -3.055 -3.089
C5 0.068 -2.446 -2.634
C6 0.063 -0.778 -0.556
C7 -2.275 0.519 0.497
C8 -4.502 -0.791 0.466
C9 -6.586 0.528 1.499
C10 -6.423 2.841 2.633
N11 -8.616 4.031 3.922
O12 -10.489 2.995 3.633
O13 -8.141 5.851 4.821
C14 -3.991 4.192 3.051
C15 -1.912 3.031 1.900
N16 2.393 -0.089 0.076
H17 10.169 -2.527 -2.886
H18 8.055 -5.118 -2.536
H19 7.733 -2.609 -4.853
H20 7.342 0.911 -1.417
H21 7.449 -1.350 0.768
H22 3.489 -4.482 -4.125
H23 -1.342 -3.596 -3.280
H24 -4.865 -2.407 -0.416
H25 -8.610 -0.478 1.430
H26 -3.887 5.807 3.479
H27 -0.051 3.567 1.771
H28 3.172 1.230 1.178

Forces:
C1 -0.1236 -0.0749 0.0809
C2 0.0946 0.0092 -0.0503
C3 -0.1637 0.0138 0.0198
C4 0.0481 0.0419 0.0410
C5 0.0491 0.0156 0.0456
C6 -0.0617 0.0233 -0.0176
C7 0.0556 0.0150 0.0287
C8 -0.0119 0.1002 0.0380
C9 -0.0577 -0.0346 -0.0005
C10 0.0601 0.0140 0.0194
N11 0.0912 -0.1399 -0.1181
O12 -0.1381 -0.0572 -0.0006
O13 0.0258 0.2090 0.1188
C14 -0.0217 -0.2638 -0.1151
C15 -0.0704 -0.0767 -0.0264
N16 0.0779 -0.0445 -0.0475
H17 0.1238 0.0224 0.0089
H18 0.0080 0.0635 -0.0125
H19 -0.0170 0.0102 -0.0500
H20 -0.0072 -0.0139 -0.0072
H21 0.0045 -0.0163 0.0259
H22 0.0008 -0.0216 -0.0261
H23 -0.0410 -0.0163 -0.0158
H24 -0.0042 -0.0682 -0.0342
H25 0.0491 0.0279 0.0032
H26 0.0088 0.2269 0.0783
H27 0.0350 0.0288 0.0052
H28 -0.0140 0.0059 0.0082

Bond to hydrogen, length, relaxed length, force on H away from its neighbour:
C1–H17 1.805 2.055 0.1261
C1–H18 2.376 2.057 -0.0652
C1–H19 1.924 2.059 0.0536
C2–H20 2.129 2.066 -0.0140
C2–H21 1.992 2.067 0.0276
C4–H22 1.966 2.034 0.0298
C5–H23 1.931 2.035 0.0449
C8–H24 1.876 2.043 0.0756
C9–H25 2.261 2.039 -0.0565
C14–H26 1.674 2.039 0.2395
C15–H27 1.941 2.043 0.0412
N16–H28 1.887 1.895 0.0031

# O=C(O)C/C=C/c1ccncc1

Energy above the relaxed shape: 0.3047 hartree

Positions:
O1 2.574 5.988 -3.008
C2 0.292 5.648 -3.571
O3 -1.063 7.078 -5.028
C4 -1.534 3.807 -2.048
C5 -0.490 2.106 -0.823
C6 -1.049 -0.380 -0.376
C7 -0.056 -2.518 1.484
C8 -1.237 -4.623 1.534
C9 -0.553 -6.330 2.958
N10 2.045 -6.360 4.190
C11 2.990 -4.020 3.873
C12 2.403 -2.054 2.530
H13 0.813 8.220 -6.254
H14 -2.616 5.510 -1.322
H15 -2.944 3.452 -3.733
H16 0.918 2.697 0.850
H17 -2.439 -0.893 -1.643
H18 -3.352 -5.117 0.373
H19 -1.088 -8.038 3.252
H20 4.786 -3.754 4.805
H21 3.208 -0.321 2.058

Forces:
O1 -0.0599 -0.0129 -0.0300
C2 0.0626 -0.0096 0.0656
O3 0.0765 0.0577 -0.0812
C4 -0.1330 0.2291 -0.2179
C5 0.1494 -0.2028 0.2422
C6 0.0148 0.0046 0.0093
C7 0.0706 0.2004 -0.0812
C8 -0.1921 0.0027 -0.1152
C9 0.1872 -0.0768 0.1240
N10 -0.0871 0.0501 -0.0333
C11 0.1031 -0.0711 0.0748
C12 -0.1274 0.0108 -0.0578
H13 -0.0788 -0.0423 0.0546
H14 0.0070 -0.0259 0.0216
H15 0.0212 -0.0166 0.0336
H16 -0.0219 0.0019 -0.0431
H17 -0.0350 -0.0302 -0.0226
H18 0.0649 0.0264 0.0320
H19 -0.0572 -0.1039 0.0100
H20 0.0109 -0.0108 0.0081
H21 0.0241 0.0193 0.0066

Bond to hydrogen, length, relaxed length, force on H away from its neighbour:
O3–H13 2.515 1.824 -0.1046
C4–H14 2.144 2.067 -0.0168
C4–H15 2.226 2.057 -0.0362
C5–H16 2.265 2.045 -0.0450
C6–H17 1.950 2.051 0.0476
C8–H18 2.463 2.045 -0.0761
C9–H19 1.814 2.046 0.1163
C11–H20 2.041 2.044 0.0119
C12–H21 1.968 2.041 0.0253

# O=P(O)(O)O/C=C/F

Energy above the relaxed shape: 0.0111 hartree

Positions:
O1 -1.811 -1.797 -3.189
P2 0.487 -0.558 -2.332
O3 2.672 -2.355 -1.415
O4 1.870 1.198 -4.288
O5 0.164 1.299 -0.008
C6 -1.391 0.562 1.964
C7 -0.623 1.302 4.335
F8 -2.283 0.639 6.227
H9 2.517 -4.012 -2.138
H10 0.696 2.018 -5.403
H11 -3.087 -0.460 1.474
H12 0.923 2.243 4.816

Forces:
O1 -0.0001 0.0000 0.0002
P2 0.0003 0.0003 -0.0006
O3 0.0000 0.0003 0.0001
O4 0.0003 -0.0004 -0.0001
O5 -0.0015 -0.0016 -0.0034
C6 0.0292 0.0221 0.0401
C7 -0.1111 -0.0699 -0.0537
F8 0.0208 0.0105 -0.0084
H9 0.0000 -0.0003 0.0000
H10 -0.0002 0.0002 -0.0003
H11 0.0002 0.0005 0.0040
H12 0.0621 0.0383 0.0223

Bond to hydrogen, length, relaxed length, force on H away from its neighbour:
O3–H9 1.814 1.814 0.0003
O4–H10 1.815 1.815 0.0004
C6–H11 2.040 2.040 -0.0014
C7–H12 1.873 2.038 0.0762

# C=CO[C@@H](/C=C/COC)CCl

Energy above the relaxed shape: 0.0917 hartree

Positions:
C1 5.064 0.344 -3.483
C2 5.946 -0.324 -1.221
O3 4.480 0.020 1.757
C4 2.385 1.100 1.129
C5 0.364 -0.708 0.336
C6 -1.438 -0.167 -1.330
C7 -3.509 -1.954 -2.062
O8 -5.934 -0.892 -1.706
C9 -6.528 -0.580 0.879
C10 2.112 1.906 3.875
Cl11 -0.713 3.668 4.331
H12 3.225 1.159 -3.786
H13 6.252 0.017 -5.106
H14 7.784 -1.185 -0.992
H15 2.375 2.779 -0.072
H16 0.407 -2.542 1.258
H17 -1.484 1.678 -2.227
H18 -3.391 -2.396 -4.070
H19 -3.326 -3.718 -0.991
H20 -5.217 0.709 1.817
H21 -6.491 -2.398 1.867
H22 -8.426 0.196 0.966
H23 3.688 3.103 4.415
H24 2.035 0.265 5.107

Forces:
C1 -0.0093 0.0012 0.0245
C2 -0.0053 -0.0058 0.0443
O3 0.1557 -0.0655 -0.1259
C4 -0.0889 0.0333 0.0351
C5 -0.0045 0.0018 -0.0041
C6 -0.0015 -0.0014 -0.0009
C7 -0.0001 0.0013 -0.0003
O8 -0.0001 -0.0006 -0.0007
C9 0.0001 0.0005 0.0009
C10 -0.0390 0.0261 0.0160
Cl11 -0.0091 0.0067 0.0072
H12 -0.0014 0.0008 -0.0007
H13 0.0028 -0.0008 0.0005
H14 -0.0036 0.0004 0.0104
H15 0.0077 0.0008 -0.0025
H16 0.0006 0.0005 0.0006
H17 -0.0001 0.0002 -0.0001
H18 -0.0003 -0.0001 0.0001
H19 0.0001 -0.0002 0.0000
H20 -0.0001 -0.0002 0.0000
H21 0.0000 0.0001 -0.0002
H22 0.0001 -0.0002 -0.0001
H23 -0.0023 0.0005 -0.0020
H24 -0.0013 0.0006 -0.0019

Bond to hydrogen, length, relaxed length, force on H away from its neighbour:
C1–H12 2.034 2.034 0.0017
C1–H13 2.038 2.038 0.0014
C2–H14 2.043 2.043 -0.0022
C4–H15 2.064 2.064 0.0021
C5–H16 2.053 2.053 -0.0002
C6–H17 2.052 2.052 0.0002
C7–H18 2.059 2.059 -0.0001
C7–H19 2.072 2.072 0.0002
C9–H20 2.064 2.064 -0.0002
C9–H21 2.069 2.069 -0.0002
C9–H22 2.052 2.052 -0.0002
C10–H23 2.051 2.051 -0.0020
C10–H24 2.053 2.053 -0.0016